## Geometry and vibrations, computed (gas phase, Å, at the energy minimum)

### NC(=O)[C@@](Cl)(CCCO)[C@](F)(C#CBr)S(=O)(=O)c1onnc1O, C10H10BrClFN3O6S

33
NC(=O)[C@@](Cl)(CCCO)[C@](F)(C#CBr)S(=O)(=O)c1onnc1O
H 2.8826 1.4415 -1.7689
C -2.1132 0.2338 2.6891
Cl -0.9768 -1.2455 -1.8529
C -1.7466 0.9911 3.7612
C 2.4691 0.0980 -3.0910
O -2.7655 -0.8544 3.1359
O -1.1104 2.1404 3.8696
O 1.1511 1.8670 -0.9232
Br -1.3603 -4.4710 2.0853
C -0.9097 -2.8614 1.4715
H 2.9435 -0.1961 -4.0263
C 0.1592 -0.3025 -0.8432
C 0.2023 1.1856 -1.2661
C -0.6084 -1.7721 1.0516
O 3.3837 0.9389 -2.4210
N -0.8313 1.6530 -1.9817
H 3.0621 -1.7209 -2.1613
O -1.4122 1.9791 1.0627
N -2.7768 -0.7343 4.5397
H -0.8692 2.6443 -2.1386
C 1.5576 -0.9322 -0.9072
H 2.2206 -0.2875 -0.3328
C 2.1368 -1.1601 -2.3005
N -2.1893 0.3272 4.8790
S -1.8369 0.6084 1.0226
H -0.9349 2.4662 2.9725
H -1.6352 1.0848 -2.1775
H 1.4667 -1.7867 -2.8912
H 1.5583 0.6444 -3.3574
C -0.3300 -0.4105 0.6376
H 1.4993 -1.8909 -0.3901
F 0.6292 0.1417 1.4506
O -2.9156 0.1802 0.2021

Frequencies (harmonic, cm-1): 21, 26, 30, 40, 51, 57, 81, 96, 119, 138, 160, 175, 185, 197, 204, 215, 234, 241, 265, 271, 282, 287, 311, 335, 348, 366, 370, 382, 397, 422, 428, 464, 501, 530, 539, 549, 556, 568, 584, 612, 643, 658, 676, 706, 731, 746, 754, 780, 830, 871, 900, 977, 996, 1004, 1042, 1084, 1099, 1106, 1116, 1126, 1138, 1181, 1202, 1223, 1244, 1249, 1286, 1334, 1375, 1391, 1401, 1403, 1405, 1419, 1438, 1481, 1483, 1499, 1523, 1622, 1660, 1759, 2272, 3015, 3048, 3064, 3091, 3098, 3127, 3591, 3682, 3726, 3763
Zero-point energy: 572 kJ/mol
Entropy at 298.15 K (vibrations below 60 cm^-1 counted as 60): 677.8 J/(mol K)
Rotational constants (GHz): 0.239, 0.151, 0.110

### NC(=O)C(O)(O)Cc1ccc(Cl)cc1, C9H10ClNO3

24
NC(=O)C(O)(O)Cc1ccc(Cl)cc1
C 0.1734 1.7388 -0.0243
H -3.1839 -1.5444 0.9901
H -1.3742 -0.6043 -2.6453
O -3.0692 -0.5004 -0.7660
C 2.7223 0.6356 -0.0036
C -0.7325 -0.1328 1.3907
H 3.7187 0.2190 0.0031
C 1.2002 2.3727 -0.7147
C 1.6844 0.0156 0.6811
H 1.8736 -0.9027 1.2190
H -0.1313 -1.2686 -1.6190
C -1.3285 -1.3308 0.6448
H 1.0237 3.2906 -1.2555
C -1.9127 -0.8895 -0.7104
O -0.3122 -2.2853 0.4865
C 0.3975 0.5554 0.6778
H -0.4084 -0.5246 2.3547
Cl 3.7572 2.5899 -1.5550
O -2.3703 -1.8887 1.3869
C 2.4685 1.8106 -0.6993
H -1.5486 0.5671 1.5673
N -1.0765 -0.9613 -1.7561
H -0.7525 -3.1342 0.3823
H -0.8186 2.1723 -0.0351

Frequencies (harmonic, cm-1): 32, 40, 53, 90, 135, 203, 252, 262, 278, 292, 328, 362, 390, 398, 417, 431, 467, 516, 522, 557, 601, 633, 643, 679, 730, 739, 793, 834, 845, 864, 920, 967, 986, 1037, 1053, 1080, 1107, 1120, 1125, 1175, 1199, 1219, 1234, 1310, 1322, 1339, 1366, 1388, 1439, 1468, 1478, 1532, 1618, 1620, 1647, 1759, 3064, 3121, 3177, 3195, 3211, 3213, 3599, 3704, 3739, 3814
Zero-point energy: 483 kJ/mol
Entropy at 298.15 K (vibrations below 60 cm^-1 counted as 60): 481.7 J/(mol K)
Rotational constants (GHz): 1.444, 0.306, 0.289

### O=C[C@@H](S)CC1CC1, C6H10OS

18
O=C[C@@H](S)CC1CC1
H -0.2122 -0.3319 -1.5946
C -2.4029 -1.2134 -0.0745
H -0.9214 -0.7013 1.3537
C 1.6866 1.7367 -0.3556
H 2.7455 1.8161 -0.5461
H -2.9674 -1.8675 0.6110
C 1.2464 1.3927 1.0430
C -0.9569 -0.9951 0.3003
S -0.1714 -2.6395 0.3036
H 2.0081 1.2446 1.7927
H -0.3645 -2.8790 -1.0001
C -0.2528 0.0344 -0.5672
H 1.0697 2.4213 -0.9188
H 1.8241 -0.4392 -0.0386
H -0.8715 0.9356 -0.5883
O -2.9150 -0.7469 -1.0622
C 1.1195 0.3806 -0.0612
H 0.3363 1.8516 1.4030

Frequencies (harmonic, cm-1): 56, 81, 106, 133, 227, 258, 296, 334, 390, 444, 626, 693, 788, 814, 841, 882, 888, 937, 946, 1006, 1049, 1060, 1078, 1115, 1145, 1171, 1204, 1225, 1241, 1268, 1294, 1367, 1410, 1434, 1473, 1483, 1520, 1771, 2690, 2953, 3034, 3045, 3082, 3139, 3147, 3173, 3227, 3241
Zero-point energy: 388 kJ/mol
Entropy at 298.15 K (vibrations below 60 cm^-1 counted as 60): 398.1 J/(mol K)
Rotational constants (GHz): 2.480, 1.042, 0.816